Reaction thermochemistry, computed (gas phase, 298.15 K, from a machine-learned potential, ±3 kJ/mol):

reaction	ΔH (kJ/mol)	Gibbs energy of reaction (kJ/mol)
CCNC(=O)Cc1ccccc1 + O ⇌ CCN + O=C(O)Cc1ccccc1	35	30
CCNC(=O)Cc1ccccc1 + O[N+](=O)[O-] ⇌ CCNC(=O)Cc1cccc([N+](=O)[O-])c1 + O	-125	-117
CCNC(=O)Cc1ccccc1 + ClCl ⇌ CC(Cl)NC(=O)Cc1ccccc1 + Cl	-134	-129
CCNC(=O)Cc1ccccc1 + ClCl ⇌ O=C(Cc1ccccc1)NCCCl + Cl	-123	-119
CCNC(=O)Cc1ccccc1 + ClCl ⇌ CCNC(=O)Cc1ccc(Cl)cc1 + Cl	-122	-119
CCNC(=O)Cc1ccccc1 + C ⇌ CC + CNC(=O)Cc1ccccc1	20	13
CCNC(=O)Cc1ccccc1 + O[N+](=O)[O-] ⇌ CCNC(=O)Cc1ccccc1[N+](=O)[O-] + O	-124	-114
CCNC(=O)Cc1ccccc1 + ClCl ⇌ CCNC(=O)Cc1ccccc1Cl + Cl	-124	-120
Cc1cncc(C=O)c1 + ClCl ⇌ Cc1cnc(Cl)c(C=O)c1 + Cl	-122	-120
Cc1cncc(C=O)c1 + C#N ⇌ Cc1cncc(C(O)C#N)c1	-36	10
Cc1cncc(C=O)c1 + O ⇌ Cc1cncc(C(O)O)c1	-16	32
Cc1cncc(C=O)c1 + ClCl ⇌ Cc1cc(C=O)cnc1Cl + Cl	-131	-127
Cc1cncc(C=O)c1 + ClCl ⇌ O=Cc1cncc(CCl)c1 + Cl	-108	-104
Cc1cncc(C=O)c1 + O[N+](=O)[O-] ⇌ Cc1cnc([N+](=O)[O-])c(C=O)c1 + O	-103	-98
Cc1cncc(C=O)c1 + CN ⇌ CN=Cc1cncc(C)c1 + O	-21	-16
Cc1cncc(C=O)c1 + OO ⇌ Cc1cncc(C(=O)O)c1 + O	-365	-359
CCN1CCC(C(F)(F)F)C1 + C ⇌ CC + CN1CCC(C(F)(F)F)C1	17	13
CCN1CCC(C(F)(F)F)C1 + C ⇌ CCN1CCC(C)C1 + FC(F)F	43	34
CCN1CCC(C(F)(F)F)C1 + ClCl ⇌ FC(F)(F)C1CCN(CCCl)C1 + Cl	-116	-114
CCN1CCC(C(F)(F)F)C1 + ClCl ⇌ CCN1CC(Cl)C(C(F)(F)F)C1 + Cl	-118	-116
CC1CCCCN1 + ClCl ⇌ CC1CC(Cl)CCN1 + Cl	-135	-133
CC1CCCCN1 + ClCl ⇌ ClCC1CCCCN1 + Cl	-123	-121